# Reaction enthalpies from bond strengths (computed, gas phase, 298.15 K, bond dissociation enthalpies in kJ/mol, from a machine-learned potential, ±2 kJ/mol)

CC(=O)CC=CCl + chlorine, ClCl → ClC=CCl + CC(=O)CCl
Broken: C-C in CC(=O)CC=CCl 405, Cl-Cl in chlorine, ClCl 242
Formed: C-Cl in ClC=CCl 395, C-Cl in CC(=O)CCl 319
ΔH = 647 - 714 = -67 kJ/mol